Isomers, computed (isolated molecules, 298.15 K):

**C12H20N7OPS (±4 kJ/mol)**

isomer: ΔH relative to the lowest isomer listed (kJ/mol)
COc1cc(NN)c([P@](C)CN)c([C@@H](N)Nc2cnsn2)c1: 0.0
CP(C)[C@]12CCC[C@H]1[C@@H](/N=N/CN(C=O)c1nnsn1)[C@H]2N: 69.2

**C10H15NS (±0.9 kJ/mol)**

C[C@H]1CC[C@@H](Nc2cccs2)C1: 0.0
C[C@H]1CC[C@H](Nc2cccs2)C1: 0.1